# Computed reaction energies (gas phase, 298.15 K, ±0.03 eV)

reaction: type; ΔH (eV); ΔG (eV); log10 K
NCC1C=CC(c2ccc([N+](=O)[O-])cc2)C=C1 + C -> CC1C=CC(c2ccc([N+](=O)[O-])cc2)C=C1 + CN: exchange of groups with methane; 0.246; 0.140; -2.4
NCC1C=CC(c2ccc([N+](=O)[O-])cc2)C=C1 + Cl -> NCC1C=CC(c2ccc([N+](=O)[O-])cc2)C(Cl)C1: addition of hydrogen chloride to the C=C bond; -0.582; -0.115; 1.9
CCCC=CC(=O)CSC + O -> CCCC(O)CC(=O)CSC: addition of water to the C=C bond; -0.362; 0.149; -2.5
CCCC=CC(=O)CSC + ClCl -> CCCC=CC(=O)CSCCl + Cl: chlorination of a saturated carbon; -1.167; -1.115; 18.8
C=CC1CCC(Cc2ccccc2)CC1 + C=CC=C -> C1=CCC(C2CCC(Cc3ccccc3)CC2)CC1: Diels-Alder reaction with 1,3-butadiene; -1.647; -0.980; 16.6
C=CC1CCC(Cc2ccccc2)CC1 + Br -> BrCCC1CCC(Cc2ccccc2)CC1: addition of hydrogen bromide to the C=C bond; -0.719; -0.251; 4.2
C#Cc1cccc(C(=O)NCC(C)C)c1 + ClCl -> C#Cc1cc(Cl)cc(C(=O)NCC(C)C)c1 + Cl: chlorination of the aromatic ring; -1.230; -1.203; 20.3
C#Cc1cccc(C(=O)NCC(C)C)c1 + ClCl -> C#Cc1cccc(C(=O)NC(Cl)C(C)C)c1 + Cl: chlorination of a saturated carbon; -1.340; -1.303; 22.0
CC(=O)NN1CC1CC(=O)O + O -> CC(=O)O + NN1CC1CC(=O)O: hydrolysis of the C(=O)-N bond; 0.089; -0.018; 0.3
CC(=O)NN1CC1CC(=O)O + CN -> CNC(=O)CC1CN1NC(C)=O + O: condensation of the acid with methylamine; -0.409; -0.385; 6.5
C=C(C)CC(N=O)c1ccccc1 + C=CC=C -> CC1(CC(N=O)c2ccccc2)CC=CCC1: Diels-Alder reaction with 1,3-butadiene; -1.622; -0.921; 15.6
C=C(C)CC(N=O)c1ccccc1 + C -> C=C(C)C + CC(N=O)c1ccccc1: exchange of groups with methane; 0.097; 0.010; -0.2
CC(C)(C)C1COC(C(F)(F)F)C1 + C -> CC + CC(C)C1COC(C(F)(F)F)C1: exchange of groups with methane; 0.152; 0.090; -1.5
CC(C)(C)C1COC(C(F)(F)F)C1 + ClCl -> CC(C)(C)C1COC(Cl)(C(F)(F)F)C1 + Cl: chlorination of a saturated carbon; -1.332; -1.304; 22.0
CC(C)(C)C1CC1C=CCC(=O)O + Br -> CC(C)(C)C1CC1CC(Br)CC(=O)O: addition of hydrogen bromide to the C=C bond; -0.731; -0.251; 4.2
CC(C)(C)C1CC1C=CCC(=O)O + BrBr -> CC(C)(C)C1CC1C(Br)C(Br)CC(=O)O: addition of bromine to the C=C bond; -1.260; -0.748; 12.6
N#CC1CCC([N+](=O)[O-])CC1 + C -> C#N + CC1CCC([N+](=O)[O-])CC1: exchange of groups with methane; 0.338; 0.326; -5.5
N#CC1CCC([N+](=O)[O-])CC1 + ClCl -> N#CC1CCC([N+](=O)[O-])C(Cl)C1 + Cl: chlorination of a saturated carbon; -1.235; -1.208; 20.4
O=C1CCC1CCl -> C=C1CCC1=O + Cl: loss of hydrogen chloride; 0.610; 0.160; -2.7
O=C1CCC1CCl + O -> O=C1CCC1CO + Cl: exchange of chlorine for hydroxyl; 0.201; 0.245; -4.1
C=C(C)CC(OC(C)=O)C(C)C + ClCl -> C=C(C)CC(OC(C)=O)C(C)CCl + Cl: chlorination of a saturated carbon; -1.196; -1.159; 19.6
C=C(C)CC(OC(C)=O)C(C)C + BrBr -> CC(=O)OC(CC(C)(Br)CBr)C(C)C: addition of bromine to the C=C bond; -1.252; -0.699; 11.8
CC(=O)NC(NC(=O)c1ccccc1)N(C)C + C -> CC + CN(C)C(NC=O)NC(=O)c1ccccc1: exchange of groups with methane; 0.494; 0.466; -7.9
CC(=O)NC(NC(=O)c1ccccc1)N(C)C + O -> CC(=O)NC(N)N(C)C + O=C(O)c1ccccc1: hydrolysis of the C(=O)-N bond; 0.164; 0.054; -0.9